## Electron affinities of radicals (computed, isolated molecules, 298.15 K, ±2 kJ/mol)

| radical | anion | electron affinity (kJ/mol) |
| --- | --- | --- |
| [O]OCC(=O)NCCO | O=C(CO[O-])NCCO | 257.2 |
| O=C(COO)[N]CCO | O=C(COO)[N-]CCO | 327.5 |